Computed positions (Å) and forces (eV/Å, ±0.009), one bond to hydrogen stretched or pressed. Atoms in the order of the SMILES, hydrogens last

molecule,bond,relaxed length (Å),length (Å),"force on H, away from its neighbour (eV/Å)",energy above the relaxed shape (eV)
COc1ccc(CC(=O)SCC(C)=O)cc1,C1–H18,1.091,1.003,3.687,0.148

**COc1ccc(CC(=O)SCC(C)=O)cc1**

C1: at (-0.210, -1.875, 4.132); force (-2.867, 1.967, 0.082)
O2: at (0.110, -0.549, 3.754); force (-0.001, 0.106, -0.030)
C3: at (0.607, -0.370, 2.504); force (-0.003, 0.035, 0.023)
C4: at (0.894, 0.951, 2.148); force (-0.008, -0.040, 0.006)
C5: at (1.402, 1.236, 0.895); force (0.006, 0.007, 0.002)
C6: at (1.644, 0.216, -0.031); force (-0.009, -0.028, 0.027)
C7: at (2.125, 0.548, -1.422); force (0.009, -0.025, -0.029)
C8: at (0.927, 1.009, -2.226); force (0.027, -0.003, 0.026)
O9: at (0.516, 2.142, -2.219); force (-0.020, 0.022, -0.008)
S10: at (0.128, -0.326, -3.086); force (-0.001, -0.011, -0.007)
C11: at (-1.405, 0.491, -3.567); force (-0.002, -0.009, -0.017)
C12: at (-2.519, 0.256, -2.560); force (-0.034, -0.011, 0.008)
C13: at (-2.295, 0.740, -1.153); force (0.045, -0.012, 0.013)
O14: at (-3.540, -0.293, -2.907); force (0.016, 0.008, -0.003)
C15: at (1.353, -1.091, 0.334); force (0.012, 0.026, -0.027)
C16: at (0.838, -1.397, 1.593); force (-0.005, -0.006, 0.002)
H17: at (-0.591, -1.812, 5.146); force (-0.065, 0.032, -0.009)
H18: at (0.602, -2.463, 4.116); force (3.004, -2.136, -0.074)
H19: at (-0.977, -2.295, 3.480); force (-0.068, 0.035, 0.015)
H20: at (0.707, 1.732, 2.870); force (0.001, 0.006, 0.000)
H21: at (1.609, 2.263, 0.623); force (-0.004, 0.003, -0.006)
H22: at (2.578, -0.327, -1.890); force (-0.007, 0.019, 0.010)
H23: at (2.846, 1.363, -1.406); force (-0.003, -0.001, -0.004)
H24: at (-1.709, 0.097, -4.533); force (-0.001, 0.004, 0.005)
H25: at (-1.177, 1.556, -3.639); force (0.010, 0.005, 0.002)
H26: at (-1.966, 1.778, -1.160); force (-0.002, 0.002, 0.001)
H27: at (-1.500, 0.158, -0.682); force (-0.029, 0.019, -0.014)
H28: at (-3.212, 0.630, -0.584); force (-0.006, -0.002, 0.001)
H29: at (1.522, -1.893, -0.373); force (-0.003, -0.007, -0.002)
H30: at (0.625, -2.424, 1.842); force (0.006, -0.006, 0.003)